Calculated reaction enthalpies from bond strengths (gas phase, 298.15 K, bond dissociation enthalpies in kJ/mol, ±2 kJ/mol)

Cc1ccc(F)o1 + Cl -> Fc1ccc(Cl)o1 + C
Broken: C-C in Cc1ccc(F)o1 478, Cl-H in Cl 431
Formed: C-Cl in Fc1ccc(Cl)o1 424, C-H in C 438
ΔH = 909 - 862 = 47 kJ/mol

Cc1ccc(O)o1 + CCl -> CCc1ccc(O)o1 + Cl
Broken: C-H in Cc1ccc(O)o1 356, C-Cl in CCl 350
Formed: C-C in CCc1ccc(O)o1 305, H-Cl in Cl 431
ΔH = 706 - 736 = -30 kJ/mol